# Calculated bond lengths and angles (isolated molecules, atoms numbered as in the SMILES, hydrogens last)

## O=C(NO)Nc1ccco1

bond	length (Å)
O1=C2	1.210
C2-N3	1.407
N3-O4	1.417
C2-N5	1.358
N5-C6	1.384
C6:C7	1.355
C7:C8	1.437
C8:C9	1.350
C9:O10	1.373
O10:C6	1.352

angle	value (degrees)
O1-C2-N3	120.0
O1-C2-N5	125.7
N3-C2-N5	114.2
C2-N3-O4	114.0
C2-N5-C6	123.1
N5-C6-C7	134.7
N5-C6-O10	113.2
C7-C6-O10	112.0
C6-C7-C8	104.8
C7-C8-C9	107.0
C8-C9-O10	110.1
C9-O10-C6	106.1

## COCO[C@](NN)(OC(C)(C)CCl)c1nn[nH]c1Br

bond	length (Å)
C1-O2	1.413
O2-C3	1.403
C3-O4	1.398
O4-C5	1.409
C5-N6	1.446
N6-N7	1.416
C5-O8	1.398
O8-C9	1.449
C9-C10	1.524
C9-C11	1.520
C9-C12	1.529
C12-Cl13	1.788
C5-C14	1.507
C14:N15	1.364
N15:N16	1.300
N16:N17	1.339
N17:C18	1.351
C18-Br19	1.850
C18:C14	1.374

angle	value (degrees)
C1-O2-C3	111.0
O2-C3-O4	108.5
C3-O4-C5	114.9
O4-C5-N6	110.3
O4-C5-O8	112.8
O4-C5-C14	104.9
N6-C5-O8	101.8
N6-C5-C14	113.1
O8-C5-C14	114.2
C5-N6-N7	115.8
C5-O8-C9	124.6
O8-C9-C10	112.5
O8-C9-C11	102.0
O8-C9-C12	109.1

## C(=C/c1cccc2nccnc12)/c1nnsn1

bond	length (Å)
C1=C2	1.340
C2-C3	1.472
C3:C4	1.378
C4:C5	1.411
C5:C6	1.369
C6:C7	1.413
C7:N8	1.363
N8:C9	1.309
C9:C10	1.416
C10:N11	1.310
N11:C12	1.361
C1-C13	1.457
C13:N14	1.378
N14:N15	1.288
N15:S16	1.662
S16:N17	1.614
C12:C3	1.427
N17:C13	1.322
C12:C7	1.417

angle	value (degrees)
C2-C1-C13	126.5
C1-C2-C3	128.8
C2-C3-C4	118.9
C2-C3-C12	122.7
C4-C3-C12	118.3
C3-C4-C5	121.9
C4-C5-C6	120.4
C5-C6-C7	119.5
C6-C7-N8	118.3
C6-C7-C12	120.3
N8-C7-C12	121.4
C7-N8-C9	116.3
N8-C9-C10	122.4
C9-C10-N11	122.6